Electron affinities of radicals, calculated (gas phase, 298.15 K, ±0.5 kcal/mol)

radical	anion	electron affinity (kcal/mol)
CC[CH]C(=O)OCC	CC[CH-]C(=O)OCC	36.1